**Conformers of N#CN1C[C@H](CO)CC1=O (computed, isolated molecules, atoms numbered as in the SMILES, hydrogens last, machine-learned potential, ±0.4 kJ/mol)**

conformer: shape, energy above the lowest (kJ/mol)
1: C4-C5-C6-O7 63°; C5-C6-O7-H16 -177°, 0.00
2: C4-C5-C6-O7 -61°; C5-C6-O7-H16 -178°, 0.79
3: C4-C5-C6-O7 59°; C5-C6-O7-H16 180°, 1.50
4: C4-C5-C6-O7 -178°; C5-C6-O7-H16 176°, 2.41
5: C4-C5-C6-O7 179°; C5-C6-O7-H16 -179°, 4.17